Bond lengths and angles (calculated, gas phase, atoms numbered as in the SMILES, hydrogens last):

**O=C1NC(=O)[C@H](Br)[C@@H]1F**

bond,length (Å)
O1=C2,1.197
C2-N3,1.387
N3-C4,1.386
C4=O5,1.199
C4-C6,1.525
C6-Br7,1.933
C6-C8,1.525
C8-F9,1.356
C8-C2,1.530
N3-H10,1.008
C6-H11,1.083
C8-H12,1.094

angle,value (degrees)
O1-C2-N3,126.8
O1-C2-C8,127.8
N3-C2-C8,105.4
C2-N3-C4,114.5
N3-C4-O5,126.1
N3-C4-C6,106.5
O5-C4-C6,127.4
C4-C6-Br7,107.0
C4-C6-C8,103.3
Br7-C6-C8,111.5
C6-C8-F9,115.5
C6-C8-C2,103.9
F9-C8-C2,112.3

**O=C1NC(=O)[C@H](Br)[C@@H]1S**

bond,length (Å)
O1=C2,1.200
C2-N3,1.385
N3-C4,1.384
C4=O5,1.200
C4-C6,1.526
C6-Br7,1.942
C6-C8,1.527
C8-S9,1.802
C8-C2,1.526
N3-H10,1.007
C6-H11,1.083
C8-H12,1.093
S9-H13,1.339

angle,value (degrees)
O1-C2-N3,126.0
O1-C2-C8,127.5
N3-C2-C8,106.4
C2-N3-C4,114.6
N3-C4-O5,126.1
N3-C4-C6,106.5
O5-C4-C6,127.4
C4-C6-Br7,106.1
C4-C6-C8,104.0
Br7-C6-C8,113.9
C6-C8-S9,116.1
C6-C8-C2,104.2
S9-C8-C2,114.3

**O=C(O)[C@@H]1C(=O)NC(=O)[C@@H]1CCl**

bond,length (Å)
O1=C2,1.200
C2-O3,1.328
C2-C4,1.525
C4-C5,1.518
C5=O6,1.212
C5-N7,1.369
N7-C8,1.391
C8=O9,1.200
C8-C10,1.525
C10-C11,1.522
C11-Cl12,1.787
C10-C4,1.535
O3-H13,0.977
C4-H14,1.095
N7-H15,1.008
C10-H16,1.089
C11-H17,1.086
C11-H18,1.083

angle,value (degrees)
O1-C2-O3,122.6
O1-C2-C4,121.0
O3-C2-C4,116.2
C2-C4-C5,116.1
C2-C4-C10,117.3
C5-C4-C10,104.4
C4-C5-O6,126.8
C4-C5-N7,107.3
O6-C5-N7,125.9
C5-N7-C8,113.8
N7-C8-O9,125.1
N7-C8-C10,107.6
O9-C8-C10,127.3
C8-C10-C11,108.6

**O=C(O)[C@@H]1C(=O)NC(=O)[C@H]1OC(F)(F)F**

bond,length (Å)
O1=C2,1.201
C2-O3,1.335
C2-C4,1.510
C4-C5,1.533
C5=O6,1.199
C5-N7,1.382
N7-C8,1.384
C8=O9,1.197
C8-C10,1.529
C10-O11,1.418
O11-C12,1.347
C12-F13,1.331
C12-F14,1.314
C12-F15,1.341
C10-C4,1.525
O3-H16,0.966
C4-H17,1.089
N7-H18,1.008
C10-H19,1.092

angle,value (degrees)
O1-C2-O3,124.6
O1-C2-C4,123.7
O3-C2-C4,111.7
C2-C4-C5,110.0
C2-C4-C10,113.8
C5-C4-C10,104.2
C4-C5-O6,127.2
C4-C5-N7,106.9
O6-C5-N7,125.9
C5-N7-C8,115.0
N7-C8-O9,126.5
N7-C8-C10,106.3
O9-C8-C10,127.2
C8-C10-O11,107.9